# Geometry and vibrations of C[C@@]1(C(=O)C[C@]2(Br)CCC[C@H](F)C2)CN1, C11H17BrFNO, calculated (gas phase, Å, at the energy minimum)

32
C11H17BrFNO
C 0.26 -0.19 1.16
H -0.45 -0.09 -3.69
H -2.97 -0.63 1.64
H 2.86 -0.89 -2.46
Br 1.59 -0.13 2.65
C -2.32 -0.64 2.52
H 1.66 0.98 0.00
H -1.39 0.98 0.52
C 0.36 0.09 -1.41
H -1.01 -1.62 0.28
C 1.10 0.04 -0.09
H -0.68 -1.80 3.31
C 1.18 0.43 -2.62
C -1.30 -1.77 2.40
H 3.06 0.45 -3.58
C -1.62 0.69 2.60
N 0.50 0.24 -3.90
C 2.66 0.17 -2.62
C 0.63 1.59 -3.38
H 3.17 0.74 -1.84
H 0.36 -2.33 1.13
C -0.74 0.94 1.40
H 1.86 -0.74 -0.17
H -1.04 0.77 3.53
O -0.84 -0.11 -1.52
H 1.33 2.23 -3.91
C -0.40 -1.56 1.19
H -1.80 -2.73 2.32
H -0.26 2.07 -2.99
F -2.57 1.71 2.65
H -0.22 1.89 1.49
H -2.95 -0.78 3.40

Frequencies (harmonic, cm-1): 34, 42, 74, 107, 121, 138, 198, 201, 223, 236, 252, 279, 294, 329, 344, 353, 390, 398, 431, 479, 483, 544, 586, 595, 620, 776, 800, 848, 861, 869, 891, 904, 921, 953, 966, 978, 1000, 1037, 1048, 1064, 1074, 1103, 1113, 1118, 1141, 1153, 1158, 1173, 1181, 1235, 1284, 1292, 1298, 1323, 1332, 1333, 1353, 1373, 1385, 1387, 1392, 1412, 1418, 1433, 1446, 1482, 1486, 1498, 1499, 1506, 1507, 1511, 1747, 3037, 3040, 3044, 3046, 3051, 3052, 3071, 3078, 3094, 3100, 3105, 3110, 3117, 3124, 3139, 3222, 3475
Zero-point energy: 710.1 kJ/mol
Entropy at 298.15 K (vibrations below 60 cm^-1 counted as 60): 517.5 J/(mol K)
Rotational constants (GHz): 0.648, 0.284, 0.233